## Calculated conformers (isolated molecules, atoms numbered as in the SMILES, hydrogens last, ±0.1 kcal/mol)

### N[C@@H](OC(F)(F)F)C(=O)NCC=O

{"conformer": "1", "shape": "H14-N1-C2-O3 -139°; N1-C2-O3-C4 -89°; C2-O3-C4-F5 -68°; N1-C2-C8-O9 34°; C2-C8-N10-C11 179°; hydrogen bond N1-H···O9 2.18 Å", "relative_energy_kcal_per_mol": 0.00}
{"conformer": "2", "shape": "H14-N1-C2-O3 -54°; N1-C2-O3-C4 -97°; C2-O3-C4-F5 56°; N1-C2-C8-O9 -149°; C2-C8-N10-C11 -169°", "relative_energy_kcal_per_mol": 0.98}
{"conformer": "3", "shape": "H14-N1-C2-O3 -67°; N1-C2-O3-C4 -144°; C2-O3-C4-F5 -174°; N1-C2-C8-O9 81°; C2-C8-N10-C11 157°", "relative_energy_kcal_per_mol": 1.77}
{"conformer": "4", "shape": "H14-N1-C2-O3 46°; N1-C2-O3-C4 73°; C2-O3-C4-F5 -50°; N1-C2-C8-O9 -25°; C2-C8-N10-C11 171°", "relative_energy_kcal_per_mol": 1.90}
{"conformer": "5", "shape": "H14-N1-C2-O3 71°; N1-C2-O3-C4 -98°; C2-O3-C4-F5 176°; N1-C2-C8-O9 -158°; C2-C8-N10-C11 177°", "relative_energy_kcal_per_mol": 2.41}

### COc1ccc(CC(=O)O)s1

{"conformer": "1", "shape": "C1-O2-C3-C4 -2°; C5-C6-C7-C8 109°; C6-C7-C8-O9 91°; C7-C8-O10-H19 177°", "relative_energy_kcal_per_mol": 0.00}
{"conformer": "2", "shape": "C1-O2-C3-C4 0°; C5-C6-C7-C8 105°; C6-C7-C8-O9 -5°; C7-C8-O10-H19 179°", "relative_energy_kcal_per_mol": 0.05}
{"conformer": "3", "shape": "C1-O2-C3-C4 175°; C5-C6-C7-C8 109°; C6-C7-C8-O9 93°; C7-C8-O10-H19 177°", "relative_energy_kcal_per_mol": 0.69}
{"conformer": "4", "shape": "C1-O2-C3-C4 -179°; C5-C6-C7-C8 112°; C6-C7-C8-O9 4°; C7-C8-O10-H19 -179°", "relative_energy_kcal_per_mol": 0.73}
{"conformer": "5", "shape": "C1-O2-C3-C4 0°; C5-C6-C7-C8 -93°; C6-C7-C8-O9 -160°; C7-C8-O10-H19 -5°", "relative_energy_kcal_per_mol": 1.81}

### CC(=O)C/C(O)=C/c1ccc([N+](=O)[O-])cc1

{"conformer": "1", "shape": "C1-C2-C4-C5 -137°; C2-C4-C5-O6 -50°; C4-C5-O6-H22 21°; C5-C7-C8-C9 -180°; C10-C11-N12-O13 0°; hydrogen bond O6-H···O3 1.83 Å", "relative_energy_kcal_per_mol": 0.00}
{"conformer": "2", "shape": "C1-C2-C4-C5 -133°; C2-C4-C5-O6 -51°; C4-C5-O6-H22 21°; C5-C7-C8-C9 178°; C10-C11-N12-O13 179°; hydrogen bond O6-H···O3 1.84 Å", "relative_energy_kcal_per_mol": 0.00}

### C=C[C@@H](OC/C=C/COC)C1CC1

{"conformer": "1", "shape": "C1-C2-C3-O4 121°; C2-C3-O4-C5 -67°; C3-O4-C5-C6 -66°; O4-C5-C6-C7 121°; C6-C7-C8-O9 123°", "relative_energy_kcal_per_mol": 0.00}
{"conformer": "2", "shape": "C1-C2-C3-O4 -6°; C2-C3-O4-C5 -90°; C3-O4-C5-C6 -78°; O4-C5-C6-C7 116°; C6-C7-C8-O9 116°", "relative_energy_kcal_per_mol": 0.91}
{"conformer": "3", "shape": "C1-C2-C3-O4 122°; C2-C3-O4-C5 -69°; C3-O4-C5-C6 -173°; O4-C5-C6-C7 -127°; C6-C7-C8-O9 121°", "relative_energy_kcal_per_mol": 1.00}
{"conformer": "4", "shape": "C1-C2-C3-O4 123°; C2-C3-O4-C5 -72°; C3-O4-C5-C6 -180°; O4-C5-C6-C7 1°; C6-C7-C8-O9 -10°", "relative_energy_kcal_per_mol": 1.07}
{"conformer": "5", "shape": "C1-C2-C3-O4 123°; C2-C3-O4-C5 -69°; C3-O4-C5-C6 178°; O4-C5-C6-C7 0°; C6-C7-C8-O9 124°", "relative_energy_kcal_per_mol": 1.17}

### C=C[C@@H](OC/C=C\COC)C1CC1

{"conformer": "1", "shape": "C1-C2-C3-O4 1°; C2-C3-O4-C5 -169°; C3-O4-C5-C6 67°; O4-C5-C6-C7 -136°; C6-C7-C8-O9 125°", "relative_energy_kcal_per_mol": 0.00}
{"conformer": "2", "shape": "C1-C2-C3-O4 -11°; C2-C3-O4-C5 -79°; C3-O4-C5-C6 -73°; O4-C5-C6-C7 112°; C6-C7-C8-O9 117°", "relative_energy_kcal_per_mol": 0.99}
{"conformer": "3", "shape": "C1-C2-C3-O4 121°; C2-C3-O4-C5 -73°; C3-O4-C5-C6 177°; O4-C5-C6-C7 134°; C6-C7-C8-O9 -144°", "relative_energy_kcal_per_mol": 1.34}
{"conformer": "4", "shape": "C1-C2-C3-O4 125°; C2-C3-O4-C5 -74°; C3-O4-C5-C6 174°; O4-C5-C6-C7 -131°; C6-C7-C8-O9 112°", "relative_energy_kcal_per_mol": 1.65}
{"conformer": "5", "shape": "C1-C2-C3-O4 121°; C2-C3-O4-C5 -72°; C3-O4-C5-C6 -175°; O4-C5-C6-C7 -9°; C6-C7-C8-O9 -152°", "relative_energy_kcal_per_mol": 1.97}

### COC(=O)c1nnncc1CS[C@@H]1NCNC[C@@]1(O)CCO

{"conformer": "1", "shape": "C1-O2-C3-O4 0°; O2-C3-C5-N6 -45°; C9-C10-C11-S12 112°; C10-C11-S12-C13 -61°; C11-S12-C13-N14 -50°; S12 on C13 axial; O19 on C18 equatorial; C20 on C18 axial; hydrogen bond O22-H···N16 1.83 Å", "relative_energy_kcal_per_mol": 0.00}
{"conformer": "2", "shape": "C1-O2-C3-O4 -1°; O2-C3-C5-N6 -47°; C9-C10-C11-S12 111°; C10-C11-S12-C13 171°; C11-S12-C13-N14 -65°; S12 on C13 axial; O19 on C18 equatorial; C20 on C18 axial; hydrogen bond O22-H···O19 1.99 Å", "relative_energy_kcal_per_mol": 2.55}
{"conformer": "3", "shape": "C1-O2-C3-O4 1°; O2-C3-C5-N6 48°; C9-C10-C11-S12 -62°; C10-C11-S12-C13 -71°; C11-S12-C13-N14 53°; S12 on C13 equatorial; O19 on C18 axial; C20 on C18 equatorial", "relative_energy_kcal_per_mol": 2.64}
{"conformer": "4", "shape": "C1-O2-C3-O4 0°; O2-C3-C5-N6 44°; C9-C10-C11-S12 -114°; C10-C11-S12-C13 -133°; C11-S12-C13-N14 -73°; S12 on C13 axial; O19 on C18 equatorial; C20 on C18 axial", "relative_energy_kcal_per_mol": 2.93}
{"conformer": "5", "shape": "C1-O2-C3-O4 -4°; O2-C3-C5-N6 128°; C9-C10-C11-S12 125°; C10-C11-S12-C13 -56°; C11-S12-C13-N14 -41°; hydrogen bond O22-H···O19 2.01 Å", "relative_energy_kcal_per_mol": 6.44}